Bond dissociation enthalpies, computed (gas phase, 298.15 K, some bonds left out, from a machine-learned potential, ±0.5 kcal/mol)

**CC#C[SiH2]OCC1CO1**

| bond | radicals formed | bond dissociation enthalpy (kcal/mol) |
| --- | --- | --- |
| C-Si | [C]#CC + [SiH2]OCC1CO1 | 131.9 |
| C-C | [CH3] + [C]#C[SiH2]OCC1CO1 | 124.9 |
| O-Si | CC#C[SiH2] + [O]CC1CO1 | 114.7 |
| C-H | CC#C[SiH2]OC[C]1CO1 + [H] | 104.3 |
| C-H | CC#C[SiH2]OCC1[CH]O1 + [H] | 104.0 |
| C-H | CC#C[SiH2]O[CH]C1CO1 + [H] | 94.3 |
| C-O | CC#C[SiH2][O] + [CH2]C1CO1 | 93.9 |
| C-C | [CH2]O[SiH2]C#CC + [CH]1CO1 | 93.4 |
| Si-H | CC#C[SiH]OCC1CO1 + [H] | 92.8 |
| C-H | [CH2]C#C[SiH2]OCC1CO1 + [H] | 90.9 |

**CC#C[SiH2]OCN**

| bond | radicals formed | bond dissociation enthalpy (kcal/mol) |
| --- | --- | --- |
| C-Si | [C]#CC + NCO[SiH2] | 131.5 |
| C-C | [CH3] + [C]#C[SiH2]OCN | 125.1 |
| O-Si | CC#C[SiH2] + NC[O] | 113.7 |
| N-H | CC#C[SiH2]OC[NH] + [H] | 102.4 |
| C-O | CC#C[SiH2][O] + [CH2]N | 95.2 |
| C-H | CC#C[SiH2]O[CH]N + [H] | 94.6 |
| Si-H | CC#C[SiH]OCN + [H] | 92.8 |
| C-H | [CH2]C#C[SiH2]OCN + [H] | 90.7 |
| C-N | [CH2]O[SiH2]C#CC + [NH2] | 89.2 |

**CC(=O)CO[SiH2][Si](C)(C)C**

| bond | radicals formed | bond dissociation enthalpy (kcal/mol) |
| --- | --- | --- |
| O-Si | CC(=O)C[O] + C[Si](C)(C)[SiH2] | 108.3 |
| C-H | [CH2][Si](C)(C)[SiH2]OCC(C)=O + [H] | 100.5 |
| C-H | [CH2]C(=O)CO[SiH2][Si](C)(C)C + [H] | 96.7 |
| Si-H | CC(=O)CO[SiH][Si](C)(C)C + [H] | 89.2 |
| C-Si | CC(=O)CO[SiH2][Si](C)C + [CH3] | 88.2 |
| C-C | [CH3] + C[Si](C)(C)[SiH2]OC[C]=O | 86.0 |
| C-C | C[C]=O + [CH2]O[SiH2][Si](C)(C)C | 80.9 |
| C-H | CC(=O)[CH]O[SiH2][Si](C)(C)C + [H] | 79.9 |
| Si-Si | CC(=O)CO[SiH2] + C[Si](C)C | 79.0 |

**CC(=O)CO[SiH3]**

| bond | radicals formed | bond dissociation enthalpy (kcal/mol) |
| --- | --- | --- |
| O-Si | CC(=O)C[O] + [SiH3] | 112.1 |
| C-H | [CH2]C(=O)CO[SiH3] + [H] | 96.4 |
| Si-H | CC(=O)CO[SiH2] + [H] | 92.2 |
| C-O | [CH2]C(C)=O + [O][SiH3] | 89.8 |
| C-C | [CH3] + O=[C]CO[SiH3] | 85.9 |
| C-H | CC(=O)[CH]O[SiH3] + [H] | 81.0 |
| C-C | C[C]=O + [CH2]O[SiH3] | 80.5 |

**CC(=O)C[SiH2]OCC(=O)O**

| bond | radicals formed | bond dissociation enthalpy (kcal/mol) |
| --- | --- | --- |
| O-Si | CC(=O)C[SiH2] + [O]CC(=O)O | 118.9 |
| O-H | CC(=O)C[SiH2]OCC([O])=O + [H] | 110.5 |
| C-O | CC(=O)C[SiH2]OC[C]=O + [OH] | 109.3 |
| C-H | [CH2]C(=O)C[SiH2]OCC(=O)O + [H] | 98.3 |
| C-H | CC(=O)[CH][SiH2]OCC(=O)O + [H] | 94.6 |
| C-O | CC(=O)C[SiH2][O] + [CH2]C(=O)O | 92.5 |
| Si-H | CC(=O)C[SiH]OCC(=O)O + [H] | 92.3 |
| C-C | [CH2]O[SiH2]CC(C)=O + O=[C]O | 90.0 |
| C-Si | [CH2]C(C)=O + O=C(O)CO[SiH2] | 87.6 |
| C-H | CC(=O)C[SiH2]O[CH]C(=O)O + [H] | 86.8 |
| C-C | [CH3] + O=[C]C[SiH2]OCC(=O)O | 85.2 |
| C-C | C[C]=O + [CH2][SiH2]OCC(=O)O | 84.4 |

**CC(=O)C[SiH2]OCc1ccc([N+](=O)[O-])cc1**

| bond | radicals formed | bond dissociation enthalpy (kcal/mol) |
| --- | --- | --- |
| O-Si | CC(=O)C[SiH2] + [O]Cc1ccc([N+](=O)[O-])cc1 | 117.5 |
| C-H | CC(=O)C[SiH2]OCc1c[c]c([N+](=O)[O-])cc1 + [H] | 115.5 |
| C-H | CC(=O)C[SiH2]OCc1[c]cc([N+](=O)[O-])cc1 + [H] | 113.9 |
| C-C | [CH2]O[SiH2]CC(C)=O + O=[N+]([O-])c1cc[c]cc1 | 102.3 |
| C-H | [CH2]C(=O)C[SiH2]OCc1ccc([N+](=O)[O-])cc1 + [H] | 96.7 |
| C-H | CC(=O)[CH][SiH2]OCc1ccc([N+](=O)[O-])cc1 + [H] | 94.6 |
| Si-H | CC(=O)C[SiH]OCc1ccc([N+](=O)[O-])cc1 + [H] | 93.8 |
| C-Si | [CH2]C(C)=O + O=[N+]([O-])c1ccc(CO[SiH2])cc1 | 88.4 |
| C-C | [CH3] + O=[C]C[SiH2]OCc1ccc([N+](=O)[O-])cc1 | 85.9 |
| C-C | C[C]=O + [CH2][SiH2]OCc1ccc([N+](=O)[O-])cc1 | 85.0 |
| C-O | CC(=O)C[SiH2][O] + [CH2]c1ccc([N+](=O)[O-])cc1 | 84.8 |
| C-H | CC(=O)C[SiH2]O[CH]c1ccc([N+](=O)[O-])cc1 + [H] | 82.7 |
| C-N | CC(=O)C[SiH2]OCc1cc[c]cc1 + O=[N+][O-] | 74.3 |

**CC(=O)OCO[SiH2]C1CCC1**

| bond | radicals formed | bond dissociation enthalpy (kcal/mol) |
| --- | --- | --- |
| O-Si | CC(=O)OC[O] + [SiH2]C1CCC1 | 114.9 |
| C-O | [CH2]OC(C)=O + [O][SiH2]C1CCC1 | 100.2 |
| C-H | CC(=O)OCO[SiH2]C1C[CH]C1 + [H] | 99.2 |
| C-H | CC(=O)OCO[SiH2]C1[CH]CC1 + [H] | 98.6 |
| C-H | [CH2]C(=O)OCO[SiH2]C1CCC1 + [H] | 98.5 |
| C-H | CC(=O)O[CH]O[SiH2]C1CCC1 + [H] | 98.3 |
| C-O | C[C]=O + [O]CO[SiH2]C1CCC1 | 96.9 |
| C-C | [CH3] + O=[C]OCO[SiH2]C1CCC1 | 95.0 |
| C-H | CC(=O)OCO[SiH2][C]1CCC1 + [H] | 94.4 |
| Si-H | CC(=O)OCO[SiH]C1CCC1 + [H] | 94.0 |
| C-O | CC([O])=O + [CH2]O[SiH2]C1CCC1 | 90.9 |
| C-Si | CC(=O)OCO[SiH2] + [CH]1CCC1 | 88.3 |

**CC(=O)OCO[SiH2]CCO**

| bond | radicals formed | bond dissociation enthalpy (kcal/mol) |
| --- | --- | --- |
| O-Si | CC(=O)OC[O] + OCC[SiH2] | 116.9 |
| O-H | CC(=O)OCO[SiH2]CC[O] + [H] | 106.3 |
| C-O | [CH2]OC(C)=O + [O][SiH2]CCO | 100.4 |
| C-H | [CH2]C(=O)OCO[SiH2]CCO + [H] | 98.7 |
| C-H | CC(=O)O[CH]O[SiH2]CCO + [H] | 97.8 |
| C-O | C[C]=O + [O]CO[SiH2]CCO | 97.2 |
| C-H | CC(=O)OCO[SiH2][CH]CO + [H] | 95.9 |
| C-C | [CH3] + O=[C]OCO[SiH2]CCO | 95.9 |
| C-O | [CH2]C[SiH2]OCOC(C)=O + [OH] | 94.9 |
| C-H | CC(=O)OCO[SiH2]C[CH]O + [H] | 94.2 |
| Si-H | CC(=O)OCO[SiH]CCO + [H] | 93.1 |
| C-O | CC([O])=O + [CH2]O[SiH2]CCO | 91.7 |
| C-Si | CC(=O)OCO[SiH2] + [CH2]CO | 91.2 |
| C-C | [CH2][SiH2]OCOC(C)=O + [CH2]O | 85.2 |